Calculated conformers (gas phase, atoms numbered as in the SMILES, hydrogens last, machine-learned potential, ±0.4 kJ/mol):

C(=C\[C@H]1CCCOC1)/[C@@H]1CCCOCC1:

| conformer | shape | energy above the lowest (kJ/mol) |
| --- | --- | --- |
| 1 | C1-C2-C3-C4 112°; C2-C1-C9-C10 -118°; C2 on C3 axial | 0.00 |
| 2 | C1-C2-C3-C4 -115°; C2-C1-C9-C10 -118°; C2 on C3 axial | 1.08 |
| 3 | C1-C2-C3-C4 13°; C2-C1-C9-C10 -120°; C2 on C3 axial | 3.41 |
| 4 | C1-C2-C3-C4 15°; C2-C1-C9-C10 11°; C2 on C3 axial | 6.98 |

C=CCCC(F)(F)F:

| conformer | shape | energy above the lowest (kJ/mol) |
| --- | --- | --- |
| 1 | C1-C2-C3-C4 -117°; C2-C3-C4-C5 -179°; C3-C4-C5-F6 -60° | 0.00 |
| 2 | C1-C2-C3-C4 0°; C2-C3-C4-C5 -180°; C3-C4-C5-F6 -180° | 0.33 |
| 3 | C1-C2-C3-C4 112°; C2-C3-C4-C5 73°; C3-C4-C5-F6 58° | 4.21 |
| 4 | C1-C2-C3-C4 128°; C2-C3-C4-C5 -69°; C3-C4-C5-F6 -173° | 4.75 |
| 5 | C1-C2-C3-C4 -1°; C2-C3-C4-C5 -86°; C3-C4-C5-F6 60° | 9.01 |

C#C[C@H]1C(=O)OC[C@@H]1c1cccs1:

| conformer | shape | energy above the lowest (kJ/mol) |
| --- | --- | --- |
| 1 | C7-C8-C9-C10 126° | 0.00 |
| 2 | C7-C8-C9-C10 -28° | 2.10 |